**Reaction energies (calculated, isolated molecules, 298.15 K, ±0.5 to 1.1 kcal/mol)**

reaction	reaction enthalpy (kcal/mol)	ΔG (kcal/mol)
CSc1cc(CN)cc(Cc2ccccc2)n1 + methane (C) -> CSc1cc(CN)cc(C)n1 + toluene (Cc1ccccc1)	2.8	-1.2
CSc1cc(CN)cc(Cc2ccccc2)n1 + methane (C) -> methylamine (CN) + CSc1cc(C)cc(Cc2ccccc2)n1	3.8	1.0
CSc1cc(CN)cc(Cc2ccccc2)n1 + chlorine (ClCl) -> CSc1cc(CN)cc(C(Cl)c2ccccc2)n1 + hydrogen chloride (Cl)	-27.8	-27.1
CSc1cc(CN)cc(Cc2ccccc2)n1 + hydrogen peroxide (OO) -> CS(=O)c1cc(CN)cc(Cc2ccccc2)n1 + water (O)	-49.7	-48.0
CC(N)CCF + methane (C) -> CC(C)N + CCF	2.3	0.4
CC(N)CCF + chlorine (ClCl) -> NC(CCl)CCF + hydrogen chloride (Cl)	-28.7	-27.9
CC(N)CCF + chlorine (ClCl) -> CC(N)(Cl)CCF + hydrogen chloride (Cl)	-35.4	-34.8
CC(N)CCF + methane (C) -> CCC(C)N + fluoromethane (CF)	6.4	5.3
COc1cnc(O)nc1C(F)F + chlorine (ClCl) -> COc1cnc(O)nc1C(F)(F)Cl + hydrogen chloride (Cl)	-27.2	-26.2
COc1cnc(O)nc1C(F)F + methane (C) -> COc1cnc(O)nc1C + FCF	0.3	-1.6
COc1cnc(O)nc1C(F)F + nitric acid (O[N+](=O)[O-]) -> COc1c(C(F)F)nc(O)nc1[N+](=O)[O-] + water (O)	-21.5	-20.3
COc1cnc(O)nc1C(F)F + chlorine (ClCl) -> Oc1ncc(OCCl)c(C(F)F)n1 + hydrogen chloride (Cl)	-29.4	-28.6
O=C1C=C(C2CO2)C(=O)O1 + water (O) -> O=C1CC(O)(C2CO2)C(=O)O1	-7.8	3.9
O=C1C=C(C2CO2)C(=O)O1 + hydrogen bromide (Br) -> O=C1CC(Br)(C2CO2)C(=O)O1	-11.1	0.1
O=C1C=C(C2CO2)C(=O)O1 + hydrogen chloride (Cl) -> O=C1OC(=O)C(C2CO2)C1Cl	-6.8	4.3
O=C1C=C(C2CO2)C(=O)O1 + hydrogen bromide (Br) -> O=C1OC(=O)C(C2CO2)C1Br	-8.1	3.0
CCCC(CC=O)S(C)=O + chlorine (ClCl) -> CCC(Cl)C(CC=O)S(C)=O + hydrogen chloride (Cl)	-30.1	-29.0
CCCC(CC=O)S(C)=O + water (O) -> CCCC(CC(O)O)S(C)=O	-8.6	4.6
CCCC(CC=O)S(C)=O + hydrogen cyanide (C#N) -> CCCC(CC(O)C#N)S(C)=O	-15.9	-4.0
CCCC(CC=O)S(C)=O + chlorine (ClCl) -> CC(Cl)CC(CC=O)S(C)=O + hydrogen chloride (Cl)	-32.5	-31.1
CS(=O)(=O)CC(=O)OO + hydrogen ([H][H]) -> CS(=O)(=O)CC(=O)O + water (O)	-79.4	-81.9
CS(=O)(=O)CC(=O)OO + methane (C) -> peracetic acid (CC(=O)OO) + dimethyl sulfone (CS(C)(=O)=O)	-2.8	-5.1
CS(=O)(=O)CC(=O)OO + dimethyl sulfide (CSC) -> CS(=O)(=O)CC(=O)O + dimethyl sulfoxide (CS(C)=O)	-48.9	-48.9
CS(=O)(=O)CC(=O)OO + chlorine (ClCl) -> CS(=O)(=O)C(Cl)C(=O)OO + hydrogen chloride (Cl)	-21.2	-20.6
CCNc1cccc(O)c1 + nitric acid (O[N+](=O)[O-]) -> CCNc1cccc(O)c1[N+](=O)[O-] + water (O)	-35.2	-33.0
CCNc1cccc(O)c1 + chlorine (ClCl) -> CCNc1ccc(Cl)c(O)c1 + hydrogen chloride (Cl)	-30.7	-30.0
CCNc1cccc(O)c1 + methane (C) -> ethane (CC) + CNc1cccc(O)c1	4.7	3.9
CCNc1cccc(O)c1 + chlorine (ClCl) -> CC(Cl)Nc1cccc(O)c1 + hydrogen chloride (Cl)	-34.5	-33.6
CS(=O)(=O)CC#CCCl + hydrogen ([H][H]) -> CS(=O)(=O)CC=CCCl	-44.4	-35.0
CS(=O)(=O)CC#CCCl + water (O) -> CS(=O)(=O)CC#CCO + hydrogen chloride (Cl)	4.7	5.0
CS(=O)(=O)CC#CCCl + methane (C) -> CC#CCS(C)(=O)=O + chloromethane (CCl)	-0.4	-2.3
CS(=O)(=O)CC#CCCl + methane (C) -> C#CCS(C)(=O)=O + chloroethane (CCCl)	2.8	1.2
C=C(C)C=CCC#N + hydrogen ([H][H]) -> C=C(C)CCCC#N	-26.1	-17.4
C=C(C)C=CCC#N + hydrogen bromide (Br) -> CC(C)(Br)C=CCC#N	-14.4	-3.3
C=C(C)C=CCC#N + hydrogen chloride (Cl) -> CC(C=CCC#N)CCl	-9.2	1.1
C=C(C)C=CCC#N + water (O) -> C=C(C)C(O)CCC#N	-7.7	3.3
ONc1cc(F)c(B(O)OC(F)F)nc1C(F)(F)F + methane (C) -> Cc1nc(B(O)OC(F)F)c(F)cc1NO + fluoroform (FC(F)F)	0.3	-1.7
ONc1cc(F)c(B(O)OC(F)F)nc1C(F)(F)F + chlorine (ClCl) -> ONc1cc(F)c(B(O)OC(F)(F)Cl)nc1C(F)(F)F + hydrogen chloride (Cl)	-27.3	-26.1
ONc1cc(F)c(B(O)OC(F)F)nc1C(F)(F)F + nitric acid (O[N+](=O)[O-]) -> O=[N+]([O-])c1c(F)c(B(O)OC(F)F)nc(C(F)(F)F)c1NO + water (O)	-18.3	-16.8
ONc1cc(F)c(B(O)OC(F)F)nc1C(F)(F)F + chlorine (ClCl) -> ONc1c(C(F)(F)F)nc(B(O)OC(F)F)c(F)c1Cl + hydrogen chloride (Cl)	-20.1	-18.8
COC(=O)C1CCC(=O)CC1 + water (O) -> methanol (CO) + O=C1CCC(C(=O)O)CC1	5.1	3.8
COC(=O)C1CCC(=O)CC1 + methane (C) -> CC1CCC(=O)CC1 + methyl formate (COC=O)	8.3	6.0
COC(=O)C1CCC(=O)CC1 + methylamine (CN) -> CN=C1CCC(C(=O)OC)CC1 + water (O)	-0.4	0.6
COC(=O)C1CCC(=O)CC1 + water (O) -> COC(=O)C1CCC(O)(O)CC1	-7.5	4.2